## Reaction energies, calculated (gas phase, 298.15 K, ±3 kJ/mol)

reaction	reaction enthalpy (kJ/mol)	Gibbs energy of reaction (kJ/mol)
O=S(=O)(O)OCC(O)CC1CC1 + hydrogen, [H][H] = CC(C)CC(O)COS(=O)(=O)O	-152	-117
C#CCc1cccc(Br)c1 + chlorine, ClCl = C#CCc1cccc(Br)c1Cl + hydrogen chloride, Cl	-119	-115
Nc1ccc(CC=S)cc1 + methane, C = CC=S + Cc1ccc(N)cc1	12	0
C=Cc1cccc(C=CCS)c1 + bromine, BrBr = SCC=Cc1cccc(C(Br)CBr)c1	-111	-61